Molecules relaxed and distorted, calculated positions (Å). Atoms in the order of the SMILES, hydrogens last

# CS(=O)(=O)/C=C(\O)CC(F)(F)F

8.0 kcal/mol higher:
19
positions
C 2.269 -0.063 -1.632
S 1.730 1.161 -0.522
O 2.834 1.630 0.235
O 0.929 2.123 -1.254
C 0.615 0.339 0.518
C -0.710 0.536 0.461
O -1.330 1.365 -0.355
C -1.652 -0.232 1.353
C -2.100 -1.544 0.749
F -1.084 -2.343 0.551
F -2.663 -1.355 -0.397
F -2.928 -2.198 1.525
H 1.453 -0.435 -2.198
H 2.774 -0.825 -1.079
H 3.016 0.494 -2.323
H 1.084 -0.325 1.263
H -0.694 1.852 -0.883
H -2.547 0.345 1.613
H -1.120 -0.499 2.345

Relaxed:
19
positions
C 2.300 -0.060 -1.636
S 1.737 1.178 -0.513
O 2.867 1.628 0.239
O 0.966 2.132 -1.283
C 0.632 0.350 0.528
C -0.704 0.531 0.476
O -1.358 1.360 -0.332
C -1.627 -0.237 1.376
C -2.089 -1.534 0.752
F -1.065 -2.371 0.543
F -2.693 -1.345 -0.420
F -2.952 -2.156 1.560
H 1.451 -0.443 -2.195
H 2.789 -0.848 -1.069
H 3.013 0.429 -2.295
H 1.070 -0.328 1.243
H -0.696 1.842 -0.870
H -2.509 0.362 1.586
H -1.132 -0.491 2.310

# C[C@H](CBr)OC(=O)Cc1cccs1

130.0 kcal/mol higher:
24
positions
C -2.537 -2.110 -0.850
C -1.810 -1.256 0.236
C -2.273 0.233 0.053
Br -4.230 0.377 0.743
O -0.474 -1.068 0.003
C 0.321 -0.917 0.988
O 0.054 -0.800 2.111
C 1.825 -0.964 0.553
C 2.047 0.339 -0.213
C 2.542 1.659 0.630
C 2.554 2.788 -0.388
C 2.286 2.435 -1.642
S 1.768 0.853 -1.847
H -2.243 -1.814 -1.791
H -2.251 -3.060 -0.682
H -3.537 -1.944 -0.706
H -2.118 -1.655 1.434
H -2.213 0.718 -1.097
H -1.721 0.721 1.116
H 2.009 -1.759 0.073
H 2.282 -0.938 1.542
H 2.671 1.734 1.608
H 2.783 3.656 -0.088
H 2.097 2.877 -2.571

Relaxed:
24
positions
C -2.502 -2.092 -0.811
C -1.880 -1.222 0.253
C -2.276 0.240 0.165
Br -4.151 0.471 0.604
O -0.451 -1.273 0.032
C 0.323 -0.949 1.085
O -0.093 -0.717 2.188
C 1.774 -0.865 0.672
C 2.038 0.452 0.005
C 2.482 1.604 0.593
C 2.568 2.693 -0.317
C 2.184 2.344 -1.580
S 1.715 0.700 -1.666
H -2.253 -1.713 -1.801
H -2.133 -3.111 -0.724
H -3.584 -2.099 -0.700
H -2.088 -1.596 1.254
H -2.134 0.625 -0.841
H -1.723 0.835 0.883
H 2.010 -1.695 0.007
H 2.379 -0.942 1.572
H 2.731 1.666 1.642
H 2.901 3.683 -0.049
H 2.157 2.962 -2.463

# CC(=O)O/C=C(/O)Cc1ccc(C(F)(F)F)cc1

Relaxed:
29
positions
C 2.248 -4.056 0.626
C 2.708 -2.752 1.200
O 3.808 -2.510 1.615
O 1.698 -1.845 1.176
C 1.999 -0.574 1.651
C 1.003 0.281 1.876
O 1.213 1.565 2.294
C -0.449 -0.015 1.680
C -0.974 0.619 0.415
C -0.852 -0.049 -0.804
C -1.299 0.535 -1.979
C -1.870 1.805 -1.943
C -2.380 2.405 -3.218
F -1.511 2.244 -4.224
F -3.528 1.833 -3.611
F -2.616 3.715 -3.104
C -1.996 2.482 -0.738
C -1.545 1.888 0.435
H 2.072 -3.934 -0.442
H 1.310 -4.359 1.085
H 3.012 -4.807 0.786
H 3.046 -0.363 1.800
H 2.157 1.742 2.328
H -0.993 0.374 2.542
H -0.588 -1.093 1.643
H -0.399 -1.032 -0.828
H -1.201 0.015 -2.921
H -2.439 3.467 -0.716
H -1.635 2.418 1.373

182.3 kcal/mol higher:
29
positions
C 2.298 -4.053 0.674
C 2.742 -2.749 1.050
O 3.849 -2.568 1.734
O 1.776 -1.876 1.198
C 1.953 -0.561 1.594
C 0.971 0.175 1.924
O 1.260 1.638 2.356
C -0.267 -0.085 1.581
C -1.022 0.578 0.248
C -0.730 -0.016 -0.763
C -1.310 0.503 -2.084
C -1.956 1.700 -2.024
C -2.364 2.318 -3.164
F -1.687 2.248 -4.233
F -3.445 1.808 -3.617
F -2.628 3.677 -3.171
C -1.978 2.667 -0.692
C -1.493 1.937 0.455
H 2.025 -3.828 -0.410
H 1.305 -4.419 1.072
H 2.970 -4.831 0.666
H 3.094 -0.328 1.743
H 2.143 1.725 2.324
H -0.883 0.450 2.594
H -0.534 -1.109 1.748
H -0.404 -1.030 -0.860
H -1.378 0.023 -2.987
H -2.600 3.527 -0.715
H -1.748 2.310 1.361

# O=C[SiH2]OCCl

Relaxed:
11
positions
O -2.784 0.941 0.631
C -1.589 1.062 0.434
Si -0.772 -0.237 -0.698
O 0.860 -0.029 -0.859
C 1.770 -0.483 0.072
Cl 1.450 0.201 1.710
H -1.036 1.900 0.897
H -1.062 -1.567 -0.133
H -1.329 -0.073 -2.045
H 1.729 -1.563 0.197
H 2.764 -0.153 -0.206

17.9 kcal/mol higher:
11
positions
O -2.804 0.908 0.718
C -1.670 1.132 0.525
Si -0.742 -0.287 -0.749
O 0.943 -0.016 -0.871
C 1.779 -0.496 0.074
Cl 1.473 0.161 1.726
H -1.036 1.948 0.744
H -1.052 -1.592 -0.268
H -1.226 -0.074 -2.145
H 1.931 -1.625 0.144
H 2.778 -0.186 -0.098

# C=C(C)C[C@](N)(O)C1CC1

Relaxed:
25
positions
C 2.615 0.670 -0.153
C 1.478 0.521 -0.845
C 1.370 -0.448 -1.983
C 0.258 1.340 -0.517
C -0.658 0.721 0.553
N -1.706 1.670 0.825
O 0.089 0.497 1.749
C -1.321 -0.561 0.090
C -0.716 -1.904 0.366
C -1.946 -1.466 1.113
H 2.703 1.412 0.630
H 3.487 0.070 -0.375
H 2.280 -1.035 -2.093
H 0.529 -1.126 -1.843
H 1.195 0.093 -2.915
H 0.564 2.317 -0.136
H -0.344 1.506 -1.411
H -2.351 1.269 1.494
H -1.307 2.499 1.250
H 0.949 0.146 1.492
H -1.856 -0.453 -0.843
H -0.825 -2.667 -0.390
H 0.206 -1.941 0.925
H -2.887 -1.933 0.869
H -1.805 -1.199 2.150

195.0 kcal/mol higher:
25
positions
C 2.673 0.649 -0.071
C 1.498 0.481 -0.701
C 1.221 -0.446 -2.045
C 0.173 1.438 -0.577
C -0.562 0.612 0.619
N -1.741 1.827 0.732
O 0.028 0.581 1.568
C -1.396 -0.538 0.133
C -0.710 -1.866 0.246
C -1.945 -1.365 1.226
H 2.661 1.442 0.680
H 3.403 0.100 -0.403
H 2.311 -0.962 -1.998
H 0.527 -1.080 -1.777
H 1.180 0.060 -2.746
H 0.536 2.402 -0.157
H -0.416 1.466 -1.484
H -2.491 1.272 1.483
H -1.312 2.642 1.162
H 0.916 0.319 1.440
H -1.728 -0.431 -0.788
H -0.821 -2.677 -0.309
H 0.219 -2.003 1.061
H -2.872 -1.906 0.901
H -1.809 -1.131 2.204

# C=CC[C@H](C#N)c1ccc(Cl)cc1

Relaxed:
23
positions
C -0.928 -3.860 -0.141
C -0.397 -2.872 -0.859
C 0.158 -1.618 -0.262
C -0.631 -0.358 -0.683
C -0.607 -0.222 -2.143
N -0.548 -0.132 -3.294
C -0.089 0.879 0.001
C -0.536 1.189 1.284
C -0.018 2.276 1.976
C 0.958 3.057 1.370
Cl 1.609 4.414 2.223
C 1.415 2.769 0.092
C 0.887 1.678 -0.588
H -0.973 -3.808 0.940
H -1.326 -4.747 -0.612
H -0.366 -2.952 -1.940
H 0.133 -1.675 0.827
H 1.199 -1.476 -0.560
H -1.674 -0.497 -0.391
H -1.299 0.579 1.750
H -0.367 2.522 2.967
H 2.168 3.393 -0.363
H 1.231 1.461 -1.591

157.7 kcal/mol higher:
23
positions
C -0.806 -3.821 -0.158
C -0.409 -2.954 -0.677
C 0.141 -1.598 -0.361
C -0.612 -0.370 -0.638
C -0.623 -0.188 -2.189
N -0.520 -0.225 -3.279
C -0.144 0.940 -0.079
C -0.593 1.120 1.203
C 0.065 2.244 1.992
C 0.776 3.088 1.293
Cl 1.666 4.464 2.271
C 1.376 2.723 0.003
C 0.890 1.751 -0.558
H -0.964 -3.747 0.886
H -1.351 -4.726 -0.626
H -0.397 -2.981 -1.806
H 0.124 -1.743 0.840
H 1.083 -1.422 -0.819
H -1.779 -0.560 -0.450
H -1.324 0.671 1.661
H -0.288 2.641 2.921
H 2.199 3.441 -0.400
H 1.253 1.512 -1.530